Computed conformers of C=C(/C=C\c1ccco1)CF (isolated molecules, atoms numbered as in the SMILES, hydrogens last, ±0.4 kJ/mol)

conformer: shape | relative energy (kJ/mol)
- 1: C1-C2-C3-C4 180°; C3-C4-C5-C6 179°; C1-C2-C10-F11 0° | 0.0
- 2: C1-C2-C3-C4 51°; C3-C4-C5-C6 -179°; C1-C2-C10-F11 4° | 2.9
- 3: C1-C2-C3-C4 -52°; C3-C4-C5-C6 -2°; C1-C2-C10-F11 -120° | 2.9
- 4: C1-C2-C3-C4 -48°; C3-C4-C5-C6 176°; C1-C2-C10-F11 -120° | 3.1
- 5: C1-C2-C3-C4 -112°; C3-C4-C5-C6 -176°; C1-C2-C10-F11 -114° | 4.5